## Isomers (calculated, isolated molecules, 298.15 K)

### C15H31NSi (±0.03 eV)

isomer,enthalpy above the lowest of these (eV)
C[Si](C)(C)[C@H]1CCC[C@H]2CCCCC[C@@]21CN,0.000
CN[C@]12[C@H](CCC[C@@H]1[Si](C)(C)C)C[C@@H]2C(C)C,0.688

### C13H17N3O4S (±0.013 eV)

isomer,enthalpy above the lowest of these (eV)
C[C@]12C[C@@H](S(C)(=O)=O)N[C@H]1C[C@@H](C(=O)c1ccncn1)O2,0.068
C[C@]12C[C@@H](S(C)(=O)=O)N[C@H]1C[C@H](C(=O)c1ccncn1)O2,0.122
C[C@]12C[C@H](S(C)(=O)=O)N[C@H]1C[C@H](C(=O)c1ccncn1)O2,0.050
C[C@]12C[C@H](S(C)(=O)=O)N[C@H]1C[C@@H](C(=O)c1ccncn1)O2,0.000

### C17H20 (±0.03 eV)

isomer,enthalpy above the lowest of these (eV)
C=C[C@H](Cc1ccccc1)C[C@H](C#CC)C=C,3.112
Cc1ccc(Cc2cccc(C(C)C)c2)cc1,0.000
CC(C)(C)c1ccccc1Cc1ccccc1,0.304
CC(C)(CCc1ccccc1)c1ccccc1,0.155

### C13H19F3N6O2 (±0.015 eV)

isomer,enthalpy above the lowest of these (eV)
CN(C)c1nncc(C(F)(F)F)c1C(=O)N[C@H]1CCOC[C@H]1NN,0.000
CN(C)c1nncc(C(F)(F)F)c1C(=O)N[C@H]1CCOC[C@@H]1NN,0.000

### C13H14O2 (±0.03 eV)

isomer,enthalpy above the lowest of these (eV)
O=C(O)/C=C(\Cc1ccccc1)C1CC1,0.000
Cc1ccc(C(=O)CC(=O)C2CC2)cc1,0.020

### C6H7ClN8O2S (±0.012 eV)

isomer,enthalpy above the lowest of these (eV)
C[C@](NN/C=N/O)(c1nnns1)c1onnc1Cl,0.000
C[C@](NN/C=N\O)(c1nnns1)c1onnc1Cl,0.017

### C14H16N4O2 (±0.013 eV)

isomer,enthalpy above the lowest of these (eV)
N#C[C@H]1[C@H](CO)CC[C@H]2OCC[C@@]21C#Cc1nnc[nH]1,0.183
N#C[C@H]1[C@H](CO)CC[C@@H]2OCC[C@@]12C#Cc1nnc[nH]1,0.169
N#C[C@H]1[C@H](CO)CC[C@H]2OCC[C@]21C#Cc1nnc[nH]1,0.057
N#C[C@H]1[C@H](CO)CC[C@@H]2OCC[C@]12C#Cc1nnc[nH]1,0.000

### C10H16O (±0.02 eV)

isomer,enthalpy above the lowest of these (eV)
C=C(C)[C@H]1CCC=C[C@@H]1CO,0.022
C=C(C)[C@H]1C=CCC[C@@H]1CO,0.000